Calculated positions (bohr), a molecule relaxed and distorted. Atoms in the order of the SMILES, hydrogens last

C/C(=C/C(N)=O)c1cccs1

0.1428 hartree higher:
atom x y z
C1 4.460 -0.863 1.815
C2 2.095 -0.855 0.303
C3 1.880 -2.874 -1.595
C4 -0.651 -3.320 -2.916
N5 -2.953 -3.703 -1.653
O6 -0.535 -3.413 -5.342
C7 0.423 1.220 0.335
C8 -1.386 2.400 -0.849
C9 -2.835 4.047 0.422
C10 -2.919 4.081 2.843
S11 -0.550 2.089 3.742
H12 4.079 -0.860 3.803
H13 5.796 -2.371 1.204
H14 5.387 1.118 1.368
H15 3.114 -4.030 -1.971
H16 -2.937 -2.918 0.317
H17 -4.359 -3.454 -2.797
H18 -1.137 1.936 -3.001
H19 -4.020 5.437 -0.844
H20 -3.627 5.522 4.036

Relaxed:
atom x y z
C1 4.519 -0.703 1.749
C2 2.085 -0.883 0.300
C3 1.733 -2.703 -1.430
C4 -0.571 -3.149 -2.996
N5 -2.765 -3.533 -1.709
O6 -0.434 -3.311 -5.287
C7 0.188 1.079 0.813
C8 -1.292 2.368 -0.884
C9 -2.906 4.162 0.282
C10 -2.624 4.223 2.848
S11 -0.389 2.117 3.852
H12 4.164 -0.824 3.779
H13 5.802 -2.221 1.225
H14 5.438 1.108 1.405
H15 3.286 -3.954 -1.885
H16 -2.886 -3.007 0.109
H17 -4.361 -3.577 -2.736
H18 -1.190 2.045 -2.896
H19 -4.202 5.365 -0.733
H20 -3.596 5.397 4.196